**Isomers (computed, gas phase, 298.15 K)**

**C13H16O (±0.01 eV)**

isomer	enthalpy above the lowest of these (eV)
C=C(C)/C=C(/O)Cc1ccc(C)cc1	0.133
C=C(C)/C=C(\O)Cc1ccc(C)cc1	0.000

**C7H9NO3 (±0.02 eV)**

isomer	enthalpy above the lowest of these (eV)
C=CO[C@H](C=C)/C=C/[N+](=O)[O-]	4.638
C=C/C=C/O[C@H](C=C)[N+](=O)[O-]	4.433
C=C/C=C/[C@H](OC=C)[N+](=O)[O-]	4.379
C=C(C)[C@H](C=O)/C=C/[N+](=O)[O-]	3.813
COC(=O)CC#CCC(N)=O	0.480
CC(=O)OCC#CCC(N)=O	0.437
C=C[C@H](N/C=C\C=O)C(=O)O	0.425
N#CCCC(=O)C(=O)CCO	0.374
COC(=O)/C=C\[C@H](O)CC#N	0.365
N#CC/C=C\OCCC(=O)O	0.322
CC(=O)O/C=C\[C@H](O)CC#N	0.288
CC(=O)[C@H](C=O)/C=C\C(N)=O	0.000

**C20H29N3S (±0.015 eV)**

isomer	enthalpy above the lowest of these (eV)
NCc1ccccc1/C=N\[C@H]1CC[C@H]2[C@H]1CC[C@H]1CCCNS[C@@H]12	0.278
NCc1ccccc1/C=N/[C@H]1CC[C@H]2[C@@H]1CC[C@@H]1CCCNS[C@@H]12	0.240
NCc1ccccc1/C=N/[C@H]1CC[C@H]2[C@H]1CC[C@@H]1CCCNS[C@@H]12	0.179
NCc1ccccc1/C=N/[C@H]1CC[C@H]2[C@@H]1CC[C@@H]1CCCNS[C@H]12	0.000

**C21H31NO (±0.04 eV)**

isomer	enthalpy above the lowest of these (eV)
CN(c1ccccc1)[C@H]1CC[C@@H]2CCC[C@H]3OCCC[C@@H]3[C@H]2C1	0.244
c1cc(CCN2CCCC2)c(OC2CCCCC2)c2c1CCC2	0.102
c1ccc(C[C@H]2CCCCC[C@H]3C[C@H]4OCCC[C@@H]4C[C@@H]32)nc1	0.000

**C13H27N2O4P (±0.04 eV)**

isomer	enthalpy above the lowest of these (eV)
CO[C@]1(CCO)[C@H]2C[C@@H](NO)CC[C@](NO)(P(C)C)[C@H]21	2.125
CC[C@]1([C@H](CO)[N+](=O)[O-])CC[C@@]([C@@H](O)CN)(P(C)C)C1	0.000

**C9H11N (±0.009 eV)**

isomer	enthalpy above the lowest of these (eV)
C#C[C@H]1CCN[C@@H](C#C)C1	0.031
C#C[C@H]1CCN[C@H](C#C)C1	0.000